Calculated proton affinities of C#CN1CCC(C(C)C)CC1 (isolated molecules, 298.15 K, ±0.02 eV)

{"ion_formed": "C#C[NH+]1CCC(C(C)C)CC1", "atom": "N", "proton_affinity_ev": 9.310}